## Vibrations of CCO[C@@H](Cc1ncsn1)[C@@H]1C[C@H](NO)CCS1, C11H19N3O2S2 (computed, isolated molecules, harmonic)

Frequencies (harmonic, cm-1): 27, 34, 46, 54, 70, 78, 92, 115, 131, 152, 194, 211, 240, 252, 254, 274, 296, 331, 336, 365, 380, 428, 460, 479, 502, 508, 558, 610, 645, 698, 702, 731, 771, 823, 836, 836, 848, 878, 884, 902, 904, 926, 946, 952, 989, 1013, 1031, 1051, 1073, 1082, 1111, 1138, 1141, 1152, 1161, 1177, 1187, 1203, 1240, 1251, 1252, 1281, 1295, 1304, 1313, 1318, 1332, 1338, 1352, 1378, 1386, 1399, 1403, 1407, 1412, 1427, 1444, 1473, 1479, 1485, 1492, 1496, 1501, 1509, 1529, 1533, 2995, 3007, 3024, 3026, 3031, 3032, 3038, 3041, 3050, 3070, 3082, 3096, 3107, 3131, 3136, 3137, 3233, 3450, 3837
Zero-point energy: 8.358 eV
Entropy at 298.15 K (vibrations below 60 cm^-1 counted as 60): 592.1 J/(mol K)
Rotational constants (GHz): 0.340, 0.292, 0.199